One bond to hydrogen stretched or pressed: calculated positions (pm) and forces (nN, ±0.014); atoms in the order of the SMILES, hydrogens last

| molecule | bond | relaxed length (pm) | length (pm) | force on H, away from its neighbour (nN) | energy above the relaxed shape (zJ) |
| --- | --- | --- | --- | --- | --- |
| Nc1ccc(/C=C/C(=O)Cc2cccs2)cc1 | C3–H20 | 108.2 | 119.0 | -4.405 | 26 |
| CCO/C=C\c1ccncc1 | C4–H17 | 108.4 | 130.2 | -6.536 | 87 |
| C=C/C=C/C=C\C=C\[S@](C)=O | C1–H12 | 108.2 | 140.8 | -7.608 | 167 |

# Nc1ccc(/C=C/C(=O)Cc2cccs2)cc1

N1: at (-249.9, 254.2, -423.3); force (0.063, -0.015, -0.009)
C2: at (-156.7, 196.7, -337.7); force (-0.272, 0.044, -0.024)
C3: at (-198.7, 120.2, -228.1); force (-3.938, -0.382, 0.761)
C4: at (-106.5, 57.9, -146.3); force (-0.132, -0.061, 0.067)
C5: at (31.2, 68.9, -170.5); force (0.001, 0.013, 0.002)
C6: at (132.1, 4.4, -87.8); force (-0.030, 0.010, -0.014)
C7: at (111.3, -77.4, 16.7); force (0.009, 0.000, -0.021)
C8: at (225.4, -136.3, 89.4); force (0.013, -0.006, 0.025)
O9: at (341.4, -112.7, 61.8); force (-0.027, -0.001, 0.001)
C10: at (190.7, -232.2, 202.8); force (0.041, -0.034, -0.032)
C11: at (94.5, -173.6, 301.2); force (-0.017, 0.020, 0.014)
C12: at (-35.0, -210.3, 325.4); force (-0.044, -0.020, 0.013)
C13: at (-98.8, -129.0, 423.2); force (0.039, 0.005, -0.021)
C14: at (-16.3, -31.5, 471.2); force (0.037, -0.009, -0.025)
S15: at (138.5, -38.3, 398.1); force (-0.017, 0.022, 0.022)
C16: at (71.9, 146.0, -279.8); force (0.007, -0.030, 0.039)
C17: at (-19.8, 208.9, -362.4); force (-0.024, -0.020, -0.001)
H18: at (-216.3, 332.8, -476.3); force (-0.002, 0.005, 0.001)
H19: at (-340.2, 271.6, -382.7); force (0.001, -0.005, 0.026)
H20: at (-315.1, 109.0, -206.0); force (4.304, 0.428, -0.837)
H21: at (-142.0, 0.1, -62.1); force (0.014, 0.002, -0.003)
H22: at (235.6, 24.3, -113.8); force (0.002, -0.003, -0.003)
H23: at (11.9, -103.3, 50.7); force (-0.010, 0.001, 0.004)
H24: at (284.3, -262.0, 249.8); force (-0.028, 0.002, -0.008)
H25: at (144.5, -321.0, 159.0); force (0.015, 0.021, 0.013)
H26: at (-82.6, -293.1, 275.0); force (0.006, -0.005, -0.005)
H27: at (-200.6, -142.4, 456.4); force (-0.016, -0.010, 0.006)
H28: at (-37.7, 43.3, 545.6); force (-0.008, 0.013, 0.019)
H29: at (177.6, 156.2, -300.2); force (0.020, 0.011, -0.010)
H30: at (14.3, 267.4, -446.8); force (-0.007, 0.004, 0.002)

# CCO/C=C\c1ccncc1

C1: at (-8.3, 119.2, -341.2); force (0.030, -0.067, -0.013)
C2: at (-14.0, 197.9, -212.9); force (-0.003, 0.006, -0.116)
O3: at (-10.1, 104.8, -104.5); force (-0.064, 0.551, 0.294)
C4: at (-16.6, 161.6, 17.9); force (-0.524, 5.682, -0.210)
C5: at (-11.3, 92.9, 132.9); force (-0.037, 0.416, 0.202)
C6: at (2.6, -51.0, 152.6); force (-0.010, -0.055, -0.142)
C7: at (6.1, -101.3, 283.0); force (0.001, 0.060, 0.039)
C8: at (19.3, -237.7, 304.2); force (-0.011, 0.012, -0.022)
N9: at (29.3, -327.7, 206.0); force (0.001, 0.010, -0.026)
C10: at (25.8, -279.4, 81.4); force (0.002, 0.000, -0.022)
C11: at (12.9, -144.9, 49.3); force (0.004, -0.057, 0.053)
H12: at (-93.3, 51.6, -348.1); force (-0.004, -0.004, -0.006)
H13: at (-10.6, 186.7, -426.5); force (-0.001, 0.011, 0.003)
H14: at (83.3, 60.5, -345.7); force (-0.026, 0.018, -0.008)
H15: at (71.0, 265.9, -204.6); force (-0.010, -0.012, 0.031)
H16: at (-106.1, 256.4, -206.5); force (0.028, -0.033, 0.032)
H17: at (-28.8, 291.2, 19.3); force (0.609, -6.507, -0.054)
H18: at (-18.2, 153.0, 222.6); force (0.002, -0.033, -0.043)
H19: at (-1.6, -34.2, 367.6); force (0.004, -0.011, -0.014)
H20: at (21.9, -276.8, 405.0); force (0.006, -0.009, 0.028)
H21: at (33.9, -352.8, 2.3); force (-0.003, 0.015, 0.010)
H22: at (10.7, -114.1, -53.9); force (0.004, 0.005, -0.012)

# C=C/C=C/C=C\C=C\[S@](C)=O

C1: at (37.1, -337.3, -395.4); force (6.213, -0.956, -1.399)
C2: at (3.8, -249.1, -300.2); force (0.859, -0.061, -0.130)
C3: at (100.6, -172.2, -224.9); force (0.034, 0.013, 0.021)
C4: at (67.3, -83.1, -129.4); force (-0.061, 0.017, 0.022)
C5: at (165.6, -7.7, -55.5); force (0.014, 0.040, 0.021)
C6: at (140.2, 84.5, 40.1); force (-0.029, 0.007, 0.008)
C7: at (8.2, 124.0, 84.4); force (0.042, -0.036, -0.032)
C8: at (-13.6, 214.5, 180.6); force (-0.024, 0.016, 0.013)
S9: at (-180.2, 260.3, 219.7); force (0.009, 0.019, 0.016)
C10: at (-176.6, 203.1, 390.3); force (0.004, 0.019, -0.007)
O11: at (-269.7, 168.4, 145.7); force (-0.005, -0.018, -0.005)
H12: at (171.8, -360.8, -428.8); force (-7.275, 1.283, 1.821)
H13: at (-38.2, -392.8, -449.3); force (0.379, -0.197, -0.237)
H14: at (-100.7, -232.7, -276.4); force (-0.083, -0.088, -0.089)
H15: at (205.5, -188.5, -248.0); force (-0.078, -0.034, -0.023)
H16: at (-37.7, -67.6, -107.5); force (-0.011, 0.004, 0.003)
H17: at (269.2, -27.8, -80.0); force (0.014, -0.011, -0.004)
H18: at (224.2, 133.5, 87.9); force (-0.008, -0.011, -0.011)
H19: at (-79.6, 79.4, 39.0); force (-0.008, 0.004, -0.001)
H20: at (64.8, 268.5, 232.3); force (0.010, 0.008, 0.009)
H21: at (-274.6, 223.7, 432.5); force (-0.015, 0.004, 0.005)
H22: at (-156.3, 96.3, 390.0); force (0.006, -0.019, -0.004)
H23: at (-100.0, 257.8, 445.0); force (0.008, -0.004, 0.001)